Calculated forces (±9 meV/Å), one bond to hydrogen stretched or pressed. Atoms in the order of the SMILES, hydrogens last

molecule                   bond     relaxed length (Å)  length (Å)  force on H, away from its neighbour (meV/Å)  energy above the relaxed shape (meV)
Cc1ccc(/C=C(\F)C2CC2)cc1   C10–H21  1.079               1.403       -4754                                        1044
C/C=C(\O)CC#N              C5–H14   1.090               0.959       6377                                         368
C=CCBF                     C3–H9    1.091               1.003       3702                                         149
C=C(C)C/N=C(\CF)OC         C3–H13   1.088               1.306       -4000                                        533
COCc1ccc(-c2ccc(C)cc2)cc1  C3–H21   1.090               1.307       -3872                                        520
CO/C(CCO)=N\CC(F)F         C5–H17   1.089               1.306       -3933                                        528
CC(=O)NCC[C@@H](Br)P(C)C   C1–H14   1.089               1.307       -3991                                        533